Heats of reaction, computed (gas phase, 298.15 K, ±0.9 kcal/mol)

reaction: type | ΔH (kcal/mol) | ΔG (kcal/mol)
CS(=O)(=O)CC=Cc1cccc(C(=O)O)c1 + O[N+](=O)[O-] ⇌ CS(=O)(=O)CC=Cc1cc(C(=O)O)cc([N+](=O)[O-])c1 + O: nitration of the aromatic ring with nitric acid | -28.3 | -26.7
CS(=O)(=O)CC=Cc1cccc(C(N)=O)c1 + ClCl ⇌ CS(=O)(=O)CC=Cc1ccc(Cl)c(C(N)=O)c1 + Cl: chlorination of the aromatic ring | -25.7 | -25.8
CS(=O)(=O)CC=Cc1cccc(CN)c1 + ClCl ⇌ CS(=O)(=O)CC=Cc1ccc(Cl)c(CN)c1 + Cl: chlorination of the aromatic ring | -29.7 | -28.7
CS(=O)(=O)CC=Cc1cccc(Cl)c1 + [H][H] ⇌ CS(=O)(=O)CCCc1cccc(Cl)c1: hydrogenation of the C=C bond | -27.1 | -17.8
CS(=O)(=O)CC=Cc1cccc(F)c1 + O[N+](=O)[O-] ⇌ CS(=O)(=O)CC=Cc1cc(F)cc([N+](=O)[O-])c1 + O: nitration of the aromatic ring with nitric acid | -28.5 | -26.8
CS(=O)(=O)CC=Cc1cccc(O)c1 + ClCl ⇌ CS(=O)(=O)C(Cl)C=Cc1cccc(O)c1 + Cl: chlorination of a saturated carbon | -24.7 | -24.0
CS(=O)(=O)CC=Cc1cccc(S)c1 + ClCl ⇌ CS(=O)(=O)CC=Cc1cc(S)cc(Cl)c1 + Cl: chlorination of the aromatic ring | -28.8 | -28.2
CS(=O)(=O)CC=Cc1cccc([N+](=O)[O-])c1 + C=CC=C ⇌ CS(=O)(=O)CC1CC=CCC1c1cccc([N+](=O)[O-])c1: Diels-Alder reaction with 1,3-butadiene | -37.4 | -21.7
CS(=O)(=O)c1cccc(C=CCBr)c1 + ClCl ⇌ O=S(=O)(CCl)c1cccc(C=CCBr)c1 + Cl: chlorination of a saturated carbon | -23.1 | -22.2
CS(=O)(=O)c1cccc(C=CCC=O)c1 + O[N+](=O)[O-] ⇌ CS(=O)(=O)c1cc(C=CCC=O)ccc1[N+](=O)[O-] + O: nitration of the aromatic ring with nitric acid | -22.9 | -21.1
CS(=O)(=O)c1cccc(C=CCCN)c1 + O[N+](=O)[O-] ⇌ CS(=O)(=O)c1cc(C=CCCN)ccc1[N+](=O)[O-] + O: nitration of the aromatic ring with nitric acid | -23.1 | -21.4
CS(=O)(=O)c1cccc(C=CCCl)c1 + C=CC=C ⇌ CS(=O)(=O)c1cccc(C2CC=CCC2CCl)c1: Diels-Alder reaction with 1,3-butadiene | -39.7 | -24.0